Proton affinities (calculated, isolated molecules, 298.15 K, machine-learned potential, ±0.5 kcal/mol)

**O=C(O)CC1C=CCCC1**

ion formed: atom, proton affinity (kcal/mol)
OC(=[OH+])CC1C=CCCC1: O, 202.6

**O=C(O)CC1CC=CCC1**

OC(=[OH+])CC1CC=CCC1: O, 193.8

**O=C(O)CC1CCC=CC1C(=O)O**

O=C(O)CC1CCC=CC1C(O)=[OH+]: O, 212.2
O=C(O)C1C=CCCC1CC(O)=[OH+]: O, 211.5

**O=CC1CC=CCC1**

[OH+]=CC1CC=CCC1: O, 196.6